Bond strengths (calculated, isolated molecules, 298.15 K, ±2 kJ/mol)

CC(=O)CCCCCC(C)=O

| bond | radicals formed | bond dissociation enthalpy (kJ/mol) |
| --- | --- | --- |
| C-C | C[C]=O + [CH2]CCCCC(C)=O | 354.3 |
| C-C | [CH2]C(C)=O + [CH2]CCCC(C)=O | 354.7 |
| C-C | [CH3] + CC(=O)CCCCC[C]=O | 357.8 |
| C-C | [CH2]CC(C)=O + [CH2]CCC(C)=O | 377.0 |
| C-H | CC(=O)[CH]CCCCC(C)=O + [H] | 383.3 |
| C-H | [CH2]C(=O)CCCCCC(C)=O + [H] | 407.5 |
| C-H | CC(=O)CC[CH]CCC(C)=O + [H] | 407.7 |
| C-H | CC(=O)C[CH]CCCC(C)=O + [H] | 410.0 |

COC=NOC(=O)CC(C)C

| bond | radicals formed | bond dissociation enthalpy (kJ/mol) |
| --- | --- | --- |
| N-O | COC=[N] + CC(C)CC([O])=O | 221.9 |
| C-O | [CH3] + CC(C)CC(=O)ON=C[O] | 281.2 |
| C-O | COC=N[O] + CC(C)C[C]=O | 334.2 |
| C-C | [CH2]C(=O)ON=COC + C[CH]C | 355.3 |
| C-C | C[CH]CC(=O)ON=COC + [CH3] | 373.6 |
| C-C | COC=NO[C]=O + [CH2]C(C)C | 385.0 |
| C-H | COC=NOC(=O)[CH]C(C)C + [H] | 395.5 |
| C-H | COC=NOC(=O)C[C](C)C + [H] | 407.0 |
| C-O | C[O] + [CH]=NOC(=O)CC(C)C | 417.6 |
| C-H | [CH2]OC=NOC(=O)CC(C)C + [H] | 418.5 |
| C-H | [CH2]C(C)CC(=O)ON=COC + [H] | 426.9 |
| C-H | CO[C]=NOC(=O)CC(C)C + [H] | 452.3 |

NCc1nccc(F)n1

| bond | radicals formed | bond dissociation enthalpy (kJ/mol) |
| --- | --- | --- |
| C-H | N[CH]c1nccc(F)n1 + [H] | 314.7 |
| C-N | [NH2] + [CH2]c1nccc(F)n1 | 318.4 |
| C-C | [CH2]N + Fc1ccn[c]n1 | 401.2 |
| N-H | [NH]Cc1nccc(F)n1 + [H] | 420.1 |
| C-H | NCc1n[c]cc(F)n1 + [H] | 450.7 |
| C-H | NCc1nc[c]c(F)n1 + [H] | 488.2 |
| C-F | NCc1n[c]ccn1 + [F] | 526.9 |

CC(CO)CCC1CC1

| bond | radicals formed | bond dissociation enthalpy (kJ/mol) |
| --- | --- | --- |
| C-C | C[CH]CCC1CC1 + [CH2]O | 353.6 |
| C-C | [CH2]C(C)CO + [CH2]C1CC1 | 358.1 |
| C-C | C[CH]CO + [CH2]CC1CC1 | 366.0 |
| C-C | [CH3] + OC[CH]CCC1CC1 | 369.7 |
| C-O | [CH2]C(C)CCC1CC1 + [OH] | 393.5 |
| C-H | CC([CH]O)CCC1CC1 + [H] | 398.2 |
| C-H | CC(CO)C[CH]C1CC1 + [H] | 401.1 |
| C-H | C[C](CO)CCC1CC1 + [H] | 405.8 |
| C-C | [CH2]CC(C)CO + [CH]1CC1 | 410.0 |
| C-H | CC([CH]CC1CC1)CO + [H] | 415.1 |
| C-H | [CH2]C(CO)CCC1CC1 + [H] | 422.7 |
| O-H | CC(C[O])CCC1CC1 + [H] | 435.3 |
| C-H | CC(CO)CC[C]1CC1 + [H] | 442.9 |
| C-H | CC(CO)CCC1[CH]C1 + [H] | 454.9 |

COCC(N)CCl

| bond | radicals formed | bond dissociation enthalpy (kJ/mol) |
| --- | --- | --- |
| C-C | [CH2]OC + N[CH]CCl | 326.2 |
| C-C | COC[CH]N + [CH2]Cl | 345.0 |
| C-O | [CH3] + NC(C[O])CCl | 351.2 |
| C-Cl | [CH2]C(N)COC + [Cl] | 357.5 |
| C-O | C[O] + [CH2]C(N)CCl | 361.4 |
| C-N | COC[CH]CCl + [NH2] | 363.6 |
| C-H | COC[C](N)CCl + [H] | 371.6 |
| C-H | CO[CH]C(N)CCl + [H] | 400.6 |
| C-H | [CH2]OCC(N)CCl + [H] | 404.3 |
| C-H | COCC(N)[CH]Cl + [H] | 410.8 |
| N-H | COCC([NH])CCl + [H] | 428.4 |

C=Cc1c(SC(C)=O)cc(C(=O)OC(C)(C)C)c2ncsc12

| bond | radicals formed | bond dissociation enthalpy (kJ/mol) |
| --- | --- | --- |
| C-S | C=Cc1c([S])cc(C(=O)OC(C)(C)C)c2ncsc12 + C[C]=O | 278.8 |
| C-C | C=Cc1c(S[C]=O)cc(C(=O)OC(C)(C)C)c2ncsc12 + [CH3] | 349.1 |
| C-S | C=Cc1[c]cc(C(=O)OC(C)(C)C)c2ncsc12 + CC(=O)[S] | 368.1 |
| C-O | C=Cc1c(SC(C)=O)cc(C([O])=O)c2ncsc12 + C[C](C)C | 369.1 |
| C-C | C=Cc1c(SC(C)=O)cc(C(=O)O[C](C)C)c2ncsc12 + [CH3] | 373.8 |
| C-H | [CH2]C(=O)Sc1cc(C(=O)OC(C)(C)C)c2ncsc2c1C=C + [H] | 406.6 |
| C-O | C=Cc1c(SC(C)=O)cc([C]=O)c2ncsc12 + CC(C)(C)[O] | 411.9 |
| C-H | C=[C]c1c(SC(C)=O)cc(C(=O)OC(C)(C)C)c2ncsc12 + [H] | 417.8 |
| C-H | [CH2]C(C)(C)OC(=O)c1cc(SC(C)=O)c(C=C)c2scnc12 + [H] | 428.8 |
| C-C | C=Cc1c(SC(C)=O)c[c]c2ncsc12 + CC(C)(C)O[C]=O | 431.9 |
| C-H | [CH]=Cc1c(SC(C)=O)cc(C(=O)OC(C)(C)C)c2ncsc12 + [H] | 456.6 |
| C-H | C=Cc1c(SC(C)=O)cc(C(=O)OC(C)(C)C)c2n[c]sc12 + [H] | 459.3 |
| C-H | C=Cc1c(SC(C)=O)[c]c(C(=O)OC(C)(C)C)c2ncsc12 + [H] | 482.7 |
| C-C | [CH]=C + CC(=O)Sc1[c]c2scnc2c(C(=O)OC(C)(C)C)c1 | 491.5 |

CS(=O)(=O)CC=NCC(=O)O

| bond | radicals formed | bond dissociation enthalpy (kJ/mol) |
| --- | --- | --- |
| C-S | C[S](=O)=O + [CH2]C=NCC(=O)O | 255.5 |
| C-N | CS(=O)(=O)CC=[N] + [CH2]C(=O)O | 302.9 |
| C-S | [CH3] + O=C(O)CN=CC[S](=O)=O | 314.8 |
| C-C | [CH2]N=CCS(C)(=O)=O + O=[C]O | 332.2 |
| C-H | CS(=O)(=O)CC=N[CH]C(=O)O + [H] | 358.9 |
| C-H | CS(=O)(=O)[CH]C=NCC(=O)O + [H] | 396.3 |
| C-C | [CH2]S(C)(=O)=O + [CH]=NCC(=O)O | 399.9 |
| C-H | CS(=O)(=O)C[C]=NCC(=O)O + [H] | 418.0 |
| C-H | [CH2]S(=O)(=O)CC=NCC(=O)O + [H] | 437.3 |
| C-O | CS(=O)(=O)CC=NC[C]=O + [OH] | 459.0 |
| O-H | CS(=O)(=O)CC=NCC([O])=O + [H] | 465.7 |

NCc1conc1Br

| bond | radicals formed | bond dissociation enthalpy (kJ/mol) |
| --- | --- | --- |
| C-N | [NH2] + [CH2]c1conc1Br | 315.6 |
| C-H | N[CH]c1conc1Br + [H] | 346.2 |
| C-Br | NCc1[c]noc1 + [Br] | 351.6 |
| N-H | [NH]Cc1conc1Br + [H] | 419.0 |
| C-C | [CH2]N + Brc1[c]con1 | 444.0 |
| C-H | NCc1[c]onc1Br + [H] | 496.1 |